Enthalpies of isomers (calculated, gas phase, 298.15 K):

C14H28Si (±1 kJ/mol)

isomer: relative enthalpy (kJ/mol)
C=C[C@H](C[C@@H](C=C)[Si](C)(C)C)C(C)(C)C: 0
C=C[C@@H](C[C@@H](C=C)C(C)(C)C)[Si](C)(C)C: 7

C10H18N2O (±2 kJ/mol)

O=CNC[C@H]1CC[C@H]2CCNC[C@H]21: 0
C=C[C@H]1CCO[C@H]2C[C@@H](N)NC[C@H]12: 90
C=C(C)CNC(=O)[C@H](N)C1CCC1: 98
CC#C[C@H](N)C(=O)NCC(C)(C)C: 116
O/N=C/[C@H]1CCC[C@H]2NCCC[C@H]12: 145